# Bond lengths and angles (calculated, isolated molecules, atoms numbered as in the SMILES, hydrogens last)

## CC(=O)N[C@H](c1onnc1Br)P(C)C

bond: length (Å)
C1-C2: 1.507
C2=O3: 1.217
C2-N4: 1.365
N4-C5: 1.444
C5-C6: 1.484
C6:O7: 1.334
O7:N8: 1.445
N8:N9: 1.252
N9:C10: 1.371
C10-Br11: 1.848
C5-P12: 1.885
P12-C13: 1.835
P12-C14: 1.831
C10:C6: 1.357

angle: value (degrees)
C1-C2-O3: 122.6
C1-C2-N4: 115.3
O3-C2-N4: 122.1
C2-N4-C5: 121.1
N4-C5-C6: 110.9
N4-C5-P12: 116.2
C6-C5-P12: 108.8
C5-C6-O7: 119.1
C5-C6-C10: 133.1
O7-C6-C10: 107.7
C6-O7-N8: 106.3
O7-N8-N9: 107.8
N8-N9-C10: 110.4
N9-C10-Br11: 123.4

## CC(=O)N[C@]1(B(O)O)C[C@H](C(C)=O)NCSC[C@@H]1C(F)(F)F

bond: length (Å)
C1-C2: 1.510
C2=O3: 1.214
C2-N4: 1.370
N4-C5: 1.472
C5-B6: 1.610
B6-O7: 1.361
B6-O8: 1.363
C5-C9: 1.556
C9-C10: 1.548
C10-C11: 1.528
C11-C12: 1.508
C11=O13: 1.211
C10-N14: 1.446
N14-C15: 1.438
C15-S16: 1.837
S16-C17: 1.801
C17-C18: 1.543
C18-C19: 1.515
C19-F20: 1.352
C19-F21: 1.333
C19-F22: 1.335
C18-C5: 1.562

angle: value (degrees)
C1-C2-O3: 121.8
C1-C2-N4: 114.7
O3-C2-N4: 123.5
C2-N4-C5: 126.4
N4-C5-B6: 105.5
N4-C5-C9: 107.7
N4-C5-C18: 114.4
B6-C5-C9: 109.2
B6-C5-C18: 108.2
C9-C5-C18: 111.6
C5-B6-O7: 118.3
C5-B6-O8: 124.4
O7-B6-O8: 117.2
C5-C9-C10: 118.5

## CC(=O)N[C@]1(Br)CC[C@H](O[C@]2(F)CCNC2)S[C@@H]1N

bond: length (Å)
C1-C2: 1.509
C2=O3: 1.216
C2-N4: 1.367
N4-C5: 1.428
C5-Br6: 1.998
C5-C7: 1.523
C7-C8: 1.519
C8-C9: 1.516
C9-O10: 1.424
O10-C11: 1.378
C11-F12: 1.405
C11-C13: 1.521
C13-C14: 1.520
C14-N15: 1.465
N15-C16: 1.469
C9-S17: 1.808
S17-C18: 1.810
C18-N19: 1.454
C18-C5: 1.547
C16-C11: 1.531

angle: value (degrees)
C1-C2-O3: 122.4
C1-C2-N4: 114.2
O3-C2-N4: 123.4
C2-N4-C5: 127.2
N4-C5-Br6: 107.9
N4-C5-C7: 107.1
N4-C5-C18: 112.4
Br6-C5-C7: 109.2
Br6-C5-C18: 107.7
C7-C5-C18: 112.5
C5-C7-C8: 115.3
C7-C8-C9: 112.7
C8-C9-O10: 106.2
C8-C9-S17: 111.4

## CC(=O)N[C@]1(Br)CC[C@H](O[C@@]2(F)CCNC2)S[C@H]1N

bond: length (Å)
C1-C2: 1.508
C2=O3: 1.213
C2-N4: 1.374
N4-C5: 1.420
C5-Br6: 2.018
C5-C7: 1.524
C7-C8: 1.529
C8-C9: 1.512
C9-O10: 1.416
O10-C11: 1.380
C11-F12: 1.402
C11-C13: 1.520
C13-C14: 1.520
C14-N15: 1.469
N15-C16: 1.470
C9-S17: 1.828
S17-C18: 1.814
C18-N19: 1.458
C18-C5: 1.538
C16-C11: 1.522

angle: value (degrees)
C1-C2-O3: 123.0
C1-C2-N4: 113.9
O3-C2-N4: 123.1
C2-N4-C5: 126.5
N4-C5-Br6: 108.5
N4-C5-C7: 109.4
N4-C5-C18: 113.6
Br6-C5-C7: 106.1
Br6-C5-C18: 106.5
C7-C5-C18: 112.4
C5-C7-C8: 112.8
C7-C8-C9: 112.3
C8-C9-O10: 108.7
C8-C9-S17: 111.3